A distorted molecule: calculated positions (Å), displacements from the relaxed shape (Å), forces (eV/Å, ±0.009) and work on the way back, half of force times distance (eV); atoms in the order of the SMILES, hydrogens last

# O=C(O)c1cc(-c2ccco2)no1

atom  x (Å)   y (Å)   z (Å)   dx (Å)  dy (Å)  dz (Å)  Fx (eV/Å)  Fy (eV/Å)  Fz (eV/Å)  work (eV)
O1    -3.488  1.742   1.409   0.000   0.000   0.000   -0.008     0.018      -0.010     0.000
C2    -2.945  0.770   1.861   0.000   0.000   0.000   0.003      -0.025     0.023      0.000
O3    -3.387  0.072   2.914   0.000   0.000   0.000   0.012      -0.007     -0.007     0.000
C4    -1.701  0.217   1.298   0.000   0.000   0.000   -0.005     0.017      -0.029     0.000
C5    -0.966  0.643   0.242   0.000   0.000   0.000   -0.020     -0.045     0.059      0.000
C6    0.102   -0.294  0.197   0.000   0.000   0.000   -0.194     0.193      -0.005     0.000
C7    1.204   -0.336  -0.738  0.000   0.000   0.000   -1.906     0.609      1.111      0.000
C8    2.266   -1.170  -0.895  0.000   0.000   0.000   -4.982     -2.259     6.531      0.000
C9    2.727   -0.547  -1.886  -0.271  0.120   0.127   18.239     -10.465    -6.315     3.500
C10   2.325   0.427   -2.445  0.000   0.000   0.000   -5.335     9.066      -3.787     0.000
O11   1.225   0.648   -1.679  0.000   0.000   0.000   -3.155     1.639      1.242      0.000
N12   -0.004  -1.195  1.152   0.000   0.000   0.000   0.019      0.009      -0.036     0.000
O13   -1.150  -0.875  1.855   0.000   0.000   0.000   0.028      -0.018     0.007      0.000
H14   -4.198  0.506   3.207   0.000   0.000   0.000   -0.010     0.008      0.003      0.000
H15   -1.154  1.483   -0.398  0.000   0.000   0.000   0.001      0.018      -0.015     0.000
H16   2.487   -2.028  -0.286  0.000   0.000   0.000   0.301      0.086      -0.350     0.000
H17   3.900   -1.068  -2.437  0.000   0.000   0.000   -3.285     1.493      1.516      0.000
H18   2.486   1.126   -3.245  0.000   0.000   0.000   0.293      -0.339     0.062      0.000

Sum of the work: 3.500 eV. Energy above the relaxed shape: 3.772 eV